Conformers of CS[C@H]1N[C@@H](C)[C@H](CO)C[C@@H]1S(N)(=O)=O, calculated (gas phase, atoms numbered as in the SMILES, hydrogens last, ±0.1 kcal/mol):

conformer: shape, energy above the lowest (kcal/mol)
- 1: C1-S2-C3-N4 -62°; C5-C7-C8-O9 77°; C7-C8-O9-H28 173°; C10-C11-S12-N13 160°; C11-S12-N13-H32 91°; S2 on C3 equatorial; C6 on C5 equatorial; C8 on C7 equatorial; S12 on C11 equatorial, 0.00
- 2: C1-S2-C3-N4 69°; C5-C7-C8-O9 -54°; C7-C8-O9-H28 -171°; C10-C11-S12-N13 164°; C11-S12-N13-H32 58°; S2 on C3 equatorial; C6 on C5 equatorial; C8 on C7 equatorial; S12 on C11 equatorial, 0.00
- 3: C1-S2-C3-N4 68°; C5-C7-C8-O9 -54°; C7-C8-O9-H28 -75°; C10-C11-S12-N13 164°; C11-S12-N13-H32 -74°; S2 on C3 equatorial; C6 on C5 equatorial; C8 on C7 equatorial; S12 on C11 equatorial, 0.13
- 4: C1-S2-C3-N4 -68°; C5-C7-C8-O9 177°; C7-C8-O9-H28 69°; C10-C11-S12-N13 -89°; C11-S12-N13-H32 -96°; S2 on C3 equatorial; C6 on C5 equatorial; C8 on C7 equatorial; S12 on C11 equatorial, 0.80
- 5: C1-S2-C3-N4 68°; C5-C7-C8-O9 -59°; C7-C8-O9-H28 77°; C10-C11-S12-N13 159°; C11-S12-N13-H32 -140°; S2 on C3 equatorial; C6 on C5 equatorial; C8 on C7 equatorial; S12 on C11 equatorial, 1.27